Geometry (calculated, isolated molecules, Å, at the energy minimum):

**COC(=O)[C@H]1CC[C@@H](B(O)O)CC1, C8H15BO4**

Rotational constants (GHz): 1.540, 0.409, 0.400

28
COC(=O)[C@H]1CC[C@@H](B(O)O)CC1
C -0.251 3.596 -2.443
O -0.783 2.532 -1.647
C -0.015 1.427 -1.611
O 1.020 1.325 -2.220
C -0.600 0.386 -0.692
C -0.036 -0.996 -0.997
C -0.595 -2.033 -0.026
C -0.306 -1.654 1.431
B 1.221 -1.771 1.838
O 1.677 -1.034 2.889
O 2.116 -2.609 1.230
C -0.880 -0.263 1.725
C -0.321 0.781 0.765
H 0.710 3.918 -2.049
H -0.120 3.271 -3.472
H -0.978 4.397 -2.383
H -1.683 0.387 -0.839
H -0.262 -1.272 -2.027
H 1.053 -0.949 -0.919
H -0.196 -3.023 -0.266
H -1.677 -2.110 -0.170
H -0.823 -2.373 2.079
H 2.603 -1.214 3.068
H 1.746 -3.080 0.484
H -0.657 0.026 2.752
H -1.969 -0.290 1.622
H -0.753 1.761 0.970
H 0.761 0.865 0.907

**CC(=O)CC(=O)O[C@@H](C)CF, C7H11FO3**

Rotational constants (GHz): 1.632, 0.692, 0.626

22
CC(=O)CC(=O)O[C@@H](C)CF
C -0.058 1.876 -1.779
C 0.234 0.614 -2.541
O 1.007 0.574 -3.468
C -0.519 -0.651 -2.129
C -0.902 -0.675 -0.676
O -2.020 -0.546 -0.246
O 0.187 -0.829 0.097
C -0.031 -0.799 1.523
C 1.176 -1.450 2.153
C -0.241 0.626 1.979
F 0.899 1.378 1.735
H 0.405 1.812 -0.792
H 0.353 2.727 -2.313
H -1.132 1.997 -1.632
H -1.436 -0.697 -2.715
H 0.109 -1.503 -2.376
H -0.946 -1.351 1.742
H 1.284 -2.470 1.793
H 2.077 -0.892 1.910
H 1.060 -1.473 3.235
H -0.435 0.643 3.051
H -1.069 1.089 1.448

**C=C(C)[C@@H]1CC[C@H](Oc2ccccc2)C1, C14H18O**

Rotational constants (GHz): 1.116, 0.317, 0.291

33
C=C(C)[C@@H]1CC[C@H](Oc2ccccc2)C1
C 2.074 2.330 2.075
C 0.946 2.448 1.371
C 0.758 3.547 0.366
C -0.222 1.515 1.528
C -0.083 0.366 2.523
C -1.261 -0.527 2.149
C -1.225 -0.552 0.625
O -0.363 -1.636 0.270
C -0.242 -1.951 -1.047
C -0.941 -1.328 -2.078
C -0.743 -1.750 -3.393
C 0.141 -2.776 -3.688
C 0.838 -3.392 -2.649
C 0.651 -2.985 -1.339
C -0.620 0.806 0.211
H 2.215 1.546 2.804
H 2.889 3.027 1.933
H -0.140 4.126 0.591
H 1.610 4.223 0.354
H 0.630 3.140 -0.639
H -1.080 2.122 1.845
H 0.851 -0.171 2.348
H -0.100 0.697 3.560
H -2.195 -0.063 2.475
H -1.216 -1.534 2.558
H -2.210 -0.733 0.191
H -1.627 -0.520 -1.878
H -1.288 -1.260 -4.187
H 0.290 -3.093 -4.710
H 1.531 -4.193 -2.862
H 1.182 -3.452 -0.522
H -1.312 1.401 -0.386
H 0.264 0.622 -0.401